## Computed conformers of CO/C(C[N+](=O)[O-])=N\CCCl (gas phase, atoms numbered as in the SMILES, hydrogens last, from a machine-learned potential, ±0.4 kJ/mol)

conformer	shape	relative energy (kJ/mol)
1	C1-O2-C3-C4 -5°; O2-C3-C4-N5 73°; C3-C4-N5-O6 -169°; C3-N8-C9-C10 -175°; N8-C9-C10-Cl11 -179°	0.0
2	C1-O2-C3-C4 5°; O2-C3-C4-N5 69°; C3-C4-N5-O6 14°; C3-N8-C9-C10 117°; N8-C9-C10-Cl11 -67°	0.8
3	C1-O2-C3-C4 4°; O2-C3-C4-N5 71°; C3-C4-N5-O6 11°; C3-N8-C9-C10 162°; N8-C9-C10-Cl11 -69°	1.1
4	C1-O2-C3-C4 2°; O2-C3-C4-N5 73°; C3-C4-N5-O6 -173°; C3-N8-C9-C10 -85°; N8-C9-C10-Cl11 -178°	1.7